Isomers (computed, isolated molecules, 298.15 K)

C13H22N4O (±0.012 eV):

isomer: ΔH relative to the lowest isomer listed (eV)
CN(c1cnccn1)[C@@H]1CCN[C@@H](CCO)CC1: 0.000
CN(c1cnccn1)[C@@H]1CCN[C@H](CCO)CC1: 0.034

C7H9F3O2 (±0.01 eV):

CC[C@@H]1C[C@@H](C(F)(F)F)OC1=O: 0.000
CC[C@@H]1C[C@H](C(F)(F)F)OC1=O: 0.021

C7H10O3 (±0.009 eV):

CC(=O)O/C=C\C=C\CO: 0.000
CC(=O)O/C=C/C=C/CO: 0.005
CC(=O)O/C=C/C=C\CO: 0.073
CC(=O)O/C=C\C=C/CO: 0.073

C6H11NO4S (±0.01 eV):

C/N=C(\CC(=O)OC)S(C)(=O)=O: 0.000
C/N=C(/CC(=O)OC)S(C)(=O)=O: 0.048

C5H7N3O (±0.008 eV):

CC(=O)C/C=C\N=[N+]=[N-]: 0.000
CC(=O)C/C=C/N=[N+]=[N-]: 0.054

C7H15NO2SSi (±0.02 eV):

C[Si](C)(C)/N=C/C=C/S(C)(=O)=O: 0.000
C[S@@](=O)[C@@](O)(C#N)C[Si](C)(C)C: 0.171
C[Si](C)(C)/C=C/C=N/S(C)(=O)=O: 0.254
C[S@@](=O)C[C@](O)(C#N)[Si](C)(C)C: 0.274

C10H11NO2 (±0.01 eV):

C/C(=C/CC(=O)O)c1ccncc1: 0.000
C/C(=C\CC(=O)O)c1ccncc1: 0.002

C12H11FN2S2 (±0.012 eV):

F[C@@H]1CC[C@@H](/N=C/c2ccc3cnsc3c2)S1: 0.000
F[C@@H]1CC[C@H](/N=C/c2ccc3cnsc3c2)S1: 0.034
F[C@@H]1CC[C@@H](/N=C\c2ccc3cnsc3c2)S1: 0.232
F[C@@H]1CC[C@H](/N=C\c2ccc3cnsc3c2)S1: 0.292